**Conformers (computed, isolated molecules, atoms numbered as in the SMILES, hydrogens last, machine-learned potential, ±0.4 kJ/mol)**

**NN[C@H]1CC[C@H](OC[C@H]2NCC[C@@H]2O[C@]23CCO[C@@H]2CC3)C1**

| conformer | shape | ΔE (kJ/mol) |
| --- | --- | --- |
| 1 | H23-N1-N2-C3 -29°; N1-N2-C3-C4 171°; C5-C6-O7-C8 79°; C6-O7-C8-C9 179°; O7-C8-C9-N10 67° | 0.0 |
| 2 | H23-N1-N2-C3 30°; N1-N2-C3-C4 75°; C5-C6-O7-C8 77°; C6-O7-C8-C9 175°; O7-C8-C9-N10 -63° | 2.9 |
| 3 | H23-N1-N2-C3 86°; N1-N2-C3-C4 71°; C5-C6-O7-C8 168°; C6-O7-C8-C9 146°; O7-C8-C9-N10 -69° | 10.5 |
| 4 | H23-N1-N2-C3 30°; N1-N2-C3-C4 76°; C5-C6-O7-C8 71°; C6-O7-C8-C9 56°; O7-C8-C9-N10 50° | 12.8 |
| 5 | H23-N1-N2-C3 -86°; N1-N2-C3-C4 179°; C5-C6-O7-C8 71°; C6-O7-C8-C9 176°; O7-C8-C9-N10 -62° | 13.9 |

**NN[C@H]1CC[C@H](OC[C@@H]2NCC[C@H]2O[C@]23CCO[C@@H]2CC3)C1**

| conformer | shape | ΔE (kJ/mol) |
| --- | --- | --- |
| 1 | H23-N1-N2-C3 30°; N1-N2-C3-C4 73°; C5-C6-O7-C8 73°; C6-O7-C8-C9 -174°; O7-C8-C9-N10 69° | 0.0 |
| 2 | H23-N1-N2-C3 88°; N1-N2-C3-C4 -70°; C5-C6-O7-C8 67°; C6-O7-C8-C9 175°; O7-C8-C9-N10 -66° | 0.2 |
| 3 | H23-N1-N2-C3 159°; N1-N2-C3-C4 177°; C5-C6-O7-C8 165°; C6-O7-C8-C9 89°; O7-C8-C9-N10 175° | 1.6 |
| 4 | H23-N1-N2-C3 88°; N1-N2-C3-C4 170°; C5-C6-O7-C8 167°; C6-O7-C8-C9 158°; O7-C8-C9-N10 -65° | 2.1 |
| 5 | H23-N1-N2-C3 86°; N1-N2-C3-C4 60°; C5-C6-O7-C8 77°; C6-O7-C8-C9 -174°; O7-C8-C9-N10 70° | 3.8 |

**NN[C@H]1CC[C@H](OCc2nn[nH]n2)[C@@H]1Sc1n[nH]c2c1CCC2**

| conformer | shape | ΔE (kJ/mol) |
| --- | --- | --- |
| 1 | H24-N1-N2-C3 -16°; N1-N2-C3-C4 172°; C5-C6-O7-C8 168°; C6-O7-C8-C9 86°; O7-C8-C9-N10 79° | 0.0 |
| 2 | H24-N1-N2-C3 -17°; N1-N2-C3-C4 177°; C5-C6-O7-C8 -177°; C6-O7-C8-C9 -57°; O7-C8-C9-N10 95° | 1.6 |
| 3 | H24-N1-N2-C3 -92°; N1-N2-C3-C4 -73°; C5-C6-O7-C8 74°; C6-O7-C8-C9 176°; O7-C8-C9-N10 54° | 2.7 |
| 4 | H24-N1-N2-C3 -159°; N1-N2-C3-C4 75°; C5-C6-O7-C8 109°; C6-O7-C8-C9 -66°; O7-C8-C9-N10 91°; hydrogen bond N2-H···N17 2.25 Å | 7.3 |
| 5 | H24-N1-N2-C3 77°; N1-N2-C3-C4 -74°; C5-C6-O7-C8 80°; C6-O7-C8-C9 -171°; O7-C8-C9-N10 61°; hydrogen bond N2-H···N17 2.30 Å | 14.0 |

**NN[C@H]1CC[C@H](Oc2cccnn2)CC[C@H]1C(F)(F)F**

| conformer | shape | ΔE (kJ/mol) |
| --- | --- | --- |
| 1 | H21-N1-N2-C3 32°; N1-N2-C3-C4 67°; C5-C6-O7-C8 158°; C6-O7-C8-C9 180°; C15-C16-C17-F18 174° | 0.0 |
| 2 | H21-N1-N2-C3 31°; N1-N2-C3-C4 72°; C5-C6-O7-C8 155°; C6-O7-C8-C9 180°; C15-C16-C17-F18 58° | 0.7 |
| 3 | H21-N1-N2-C3 -150°; N1-N2-C3-C4 136°; C5-C6-O7-C8 158°; C6-O7-C8-C9 179°; C15-C16-C17-F18 57° | 10.4 |
| 4 | H21-N1-N2-C3 33°; N1-N2-C3-C4 -58°; C5-C6-O7-C8 155°; C6-O7-C8-C9 179°; C15-C16-C17-F18 -63° | 11.5 |
| 5 | H21-N1-N2-C3 -96°; N1-N2-C3-C4 164°; C5-C6-O7-C8 79°; C6-O7-C8-C9 179°; C15-C16-C17-F18 86° | 11.6 |

**NN[C@H]1CC[C@H](Oc2cccnn2)CC[C@@H]1C(F)(F)F**

| conformer | shape | ΔE (kJ/mol) |
| --- | --- | --- |
| 1 | H21-N1-N2-C3 -82°; N1-N2-C3-C4 163°; C5-C6-O7-C8 160°; C6-O7-C8-C9 177°; C15-C16-C17-F18 -79° | 0.0 |
| 2 | H21-N1-N2-C3 -97°; N1-N2-C3-C4 -70°; C5-C6-O7-C8 159°; C6-O7-C8-C9 180°; C15-C16-C17-F18 -67° | 0.5 |
| 3 | H21-N1-N2-C3 84°; N1-N2-C3-C4 61°; C5-C6-O7-C8 162°; C6-O7-C8-C9 177°; C15-C16-C17-F18 42° | 4.5 |
| 4 | H21-N1-N2-C3 -149°; N1-N2-C3-C4 -61°; C5-C6-O7-C8 158°; C6-O7-C8-C9 179°; C15-C16-C17-F18 43° | 6.1 |
| 5 | H21-N1-N2-C3 30°; N1-N2-C3-C4 -62°; C5-C6-O7-C8 157°; C6-O7-C8-C9 180°; C15-C16-C17-F18 -79° | 9.8 |

**NN[C@H]1CC[C@H](S)N[C@@H](Cl)S1**

| conformer | shape | ΔE (kJ/mol) |
| --- | --- | --- |
| 1 | H12-N1-N2-C3 -159°; N1-N2-C3-C4 172°; C5-C6-S7-H21 170° | 0.0 |
| 2 | H12-N1-N2-C3 -158°; N1-N2-C3-C4 169°; C5-C6-S7-H21 -67° | 5.7 |
| 3 | H12-N1-N2-C3 31°; N1-N2-C3-C4 -58°; C5-C6-S7-H21 169° | 17.1 |
| 4 | H12-N1-N2-C3 -85°; N1-N2-C3-C4 176°; C5-C6-S7-H21 -68° | 17.4 |
| 5 | H12-N1-N2-C3 29°; N1-N2-C3-C4 -62°; C5-C6-S7-H21 -68° | 23.5 |